# Geometry (computed, isolated molecules, Å, at the energy minimum)

## O=CNC[C@@H]1CC[C@H]2CCNC[C@H]21, C10H18N2O

31
C10H18N2O
H 0.15 1.36 -3.25
H -2.29 -0.57 1.66
H -2.08 -1.04 -0.73
C 0.29 -1.72 -2.07
H -1.32 -0.58 -2.94
C -1.32 -0.90 1.30
H 1.47 0.17 -0.12
H 2.41 1.42 1.83
H 0.26 2.03 -1.02
C -0.11 1.03 -1.26
C -0.33 0.27 1.14
C 0.39 0.04 -0.21
H 1.86 3.49 2.54
O 0.00 2.94 3.15
H 1.36 -1.83 -2.24
C 0.63 0.33 2.32
H 1.25 -0.56 2.35
H -0.18 -2.68 -2.32
C -1.38 -1.57 -0.08
H -1.70 -2.61 -0.03
N 0.38 0.64 -2.58
N 1.51 1.49 2.28
C 1.10 2.71 2.68
H -0.86 1.22 1.12
H 0.06 -0.84 -4.01
H -1.21 1.07 -1.23
H 0.68 -2.07 0.01
H -0.93 -1.62 2.02
C 0.05 -1.41 -0.59
C -0.22 -0.62 -2.98
H 0.07 0.39 3.25

Rotational constants (GHz): 1.485, 0.475, 0.411

## FC[C@@H]1C[C@@H]1/C=C/C1CCC1, C10H15F

26
C10H15F
H -3.37 0.51 1.44
C -1.95 0.17 -1.35
H 3.91 1.41 1.27
H -1.91 -0.50 1.28
C -2.95 -0.39 0.98
C -3.09 -0.36 -0.50
C 2.19 0.07 1.45
H -2.28 0.69 -2.24
H -2.68 -1.75 -2.19
H 2.03 -1.01 1.44
C 3.60 0.42 0.92
H 3.35 1.25 -1.18
H 1.44 1.77 0.33
H -0.77 1.82 -0.52
H -1.57 -1.93 -0.76
C -0.72 0.75 -0.74
H -4.08 -0.15 -0.86
C 0.40 0.09 -0.46
C -2.24 -1.30 -1.32
H 0.47 -0.97 -0.69
C 2.99 0.49 -0.49
H 4.40 -0.29 1.10
H 1.87 0.47 2.41
F -3.66 -1.47 1.51
H 3.03 -0.49 -0.98
C 1.60 0.70 0.16

Rotational constants (GHz): 2.192, 0.453, 0.404

## FC[C@@H]1C[C@@H]1/C=C\C1CCC1, C10H15F

26
C10H15F
H -0.21 0.63 1.27
C 0.35 3.20 1.26
C 1.01 -1.14 -0.35
C -0.13 -1.87 0.27
H -1.49 -3.54 -0.23
H -0.45 3.21 2.00
C 1.38 2.09 1.57
H -0.66 -1.51 -2.39
C -1.12 -2.59 -0.60
H 1.54 1.80 2.61
C -0.05 2.39 0.01
H 0.10 -2.38 1.20
H 0.54 2.69 -0.86
H 0.72 4.21 1.12
H 2.15 0.56 -0.71
C 0.55 1.13 0.67
H -1.93 -2.74 -2.58
F -0.05 -3.42 -2.54
C 1.29 0.16 -0.18
H -1.10 2.36 -0.28
C -1.54 -1.36 0.15
H -1.68 -0.46 -0.43
H 2.34 2.30 1.10
H 1.65 -1.73 -0.99
C -0.99 -2.51 -2.08
H -2.21 -1.47 0.98

Rotational constants (GHz): 2.625, 0.475, 0.460

## CC(=O)CO/C=C/CCl, C6H9ClO2

18
C6H9ClO2
C 1.18 0.72 -1.30
H -1.11 0.94 0.03
C -2.45 -0.39 1.16
H -2.38 -1.08 1.99
H -3.17 0.39 1.41
H 0.51 -1.30 -1.28
O 0.90 1.61 -2.07
C 1.33 -0.71 -1.70
C -1.13 0.16 0.78
H 1.30 -0.79 -2.78
Cl -3.20 -1.30 -0.20
H 2.49 1.36 0.24
H 2.25 -1.13 -1.31
C 1.44 1.08 0.16
C -0.01 -0.35 1.31
H -0.05 -1.16 2.04
H 0.83 1.94 0.43
O 1.27 0.01 1.07

Rotational constants (GHz): 2.046, 0.711, 0.612

## COc1cc(OC(F)(F)F)nc2nncnc12, C8H5F3N4O2

22
C8H5F3N4O2
C -1.39 0.07 -0.85
H 1.67 -0.15 3.07
H 2.04 0.15 0.79
O 0.10 -1.19 2.20
F 0.90 2.95 -2.58
H 2.12 -1.67 2.24
C 0.76 0.69 -0.86
C 1.76 1.94 -2.60
H -4.31 -1.61 0.66
N -3.60 -0.52 -0.94
C -1.26 -0.58 0.39
N -2.59 0.08 -1.49
C 1.04 0.08 0.39
F 2.96 2.43 -2.85
C 1.36 -1.18 2.86
C 0.02 -0.57 1.03
N -0.37 0.71 -1.48
N -2.31 -1.20 0.96
H 1.22 -1.72 3.78
C -3.42 -1.13 0.26
O 1.86 1.31 -1.40
F 1.43 1.12 -3.58

Rotational constants (GHz): 0.751, 0.322, 0.235

## NC[C@@H](CC(F)(F)F)c1ccccc1, C10H12F3N

26
C10H12F3N
C 1.47 0.52 -0.53
F -2.48 0.49 2.79
C 2.42 0.50 -1.54
C -0.78 -1.39 1.05
C -0.13 -0.47 -2.02
C -0.74 1.14 1.31
F -1.86 2.55 2.82
C 0.82 -0.48 -3.04
H 1.24 -1.71 1.03
H 0.01 0.92 2.08
H 0.56 -0.87 -4.01
H -0.98 -2.17 0.31
C -0.86 -0.03 0.34
H -1.84 0.02 -0.15
H -1.13 -0.84 -2.22
F -3.00 1.79 1.16
C 2.10 0.00 -2.80
H 2.84 -0.01 -3.59
H 3.42 0.88 -1.35
C -2.02 1.48 2.02
H -0.44 2.05 0.79
H 1.74 0.90 0.44
H 0.50 -2.33 2.34
N 0.52 -1.54 1.71
C 0.18 0.03 -0.76
H -1.55 -1.45 1.81

Rotational constants (GHz): 1.309, 0.363, 0.343